Calculated bond strengths (isolated molecules, 298.15 K, ±2 kJ/mol)

C=CC(OC(C)=N)OC(F)(F)F:

bond: radicals formed | bond dissociation enthalpy (kJ/mol)
C-C: [CH]=C (vinyl radical) + CC(=N)O[CH]OC(F)(F)F | 428
C-O: C=C[CH]OC(F)(F)F + CC(=N)[O] | 281
C-O: C=CC([O])OC(F)(F)F + C[C]=N | 403
C-C: C=CC(O[C]=N)OC(F)(F)F + [CH3] (methyl radical) | 403
C-O: C=C[CH]OC(C)=N + [O]C(F)(F)F | 354
C-O: C=CC([O])OC(C)=N + F[C](F)F | 427
C-F: C=CC(O[C](F)F)OC(C)=N + [F] (fluorine atom) | 535
C-H: [CH]=CC(OC(C)=N)OC(F)(F)F + [H] (hydrogen atom) | 469
C-H: C=[C]C(OC(C)=N)OC(F)(F)F + [H] (hydrogen atom) | 467
C-H: C=C[C](OC(C)=N)OC(F)(F)F + [H] (hydrogen atom) | 376
C-H: [CH2]C(=N)OC(C=C)OC(F)(F)F + [H] (hydrogen atom) | 404
N-H: C=CC(OC(C)=[N])OC(F)(F)F + [H] (hydrogen atom) | 414

CN(C)c1cccc(CCN)c1:

C-N: [CH3] (methyl radical) + C[N]c1cccc(CCN)c1 | 292
C-N: C[N]C + NCCc1c[c]ccc1 | 395
C-C: CN(C)c1c[c]ccc1 + [CH2]CN | 434
C-C: [CH2]c1cccc(N(C)C)c1 + [CH2]N | 299
C-N: [CH2]Cc1cccc(N(C)C)c1 + [NH2] (amino radical) | 364
C-H: [CH2]N(C)c1cccc(CCN)c1 + [H] (hydrogen atom) | 377
C-H: CN(C)c1[c]ccc(CCN)c1 + [H] (hydrogen atom) | 466
C-H: CN(C)c1c[c]cc(CCN)c1 + [H] (hydrogen atom) | 469
C-H: CN(C)c1cc[c]c(CCN)c1 + [H] (hydrogen atom) | 475
C-H: CN(C)c1cccc([CH]CN)c1 + [H] (hydrogen atom) | 377
C-H: CN(C)c1cccc(C[CH]N)c1 + [H] (hydrogen atom) | 385
N-H: CN(C)c1cccc(CC[NH])c1 + [H] (hydrogen atom) | 420
C-H: CN(C)c1[c]c(CCN)ccc1 + [H] (hydrogen atom) | 466

Brc1ccc(-c2ccccc2)[nH]1:

C-Br: [Br] (bromine atom) + [c]1ccc(-c2ccccc2)[nH]1 | 364
C-C: Brc1cc[c][nH]1 + [c]1ccccc1 (phenyl radical) | 530
C-H: Brc1[c]cc(-c2ccccc2)[nH]1 + [H] (hydrogen atom) | 505
C-H: Brc1c[c]c(-c2ccccc2)[nH]1 + [H] (hydrogen atom) | 499
C-H: Brc1ccc(-c2[c]cccc2)[nH]1 + [H] (hydrogen atom) | 467
C-H: Brc1ccc(-c2c[c]ccc2)[nH]1 + [H] (hydrogen atom) | 471
C-H: Brc1ccc(-c2cc[c]cc2)[nH]1 + [H] (hydrogen atom) | 473
N-H: BrC1=CC=C(c2ccccc2)[N]1 + [H] (hydrogen atom) | 351

COc1cccc(O)n1:

C-O: [CH3] (methyl radical) + [O]c1cccc(O)n1 | 290
C-O: C[O] (methoxy radical) + Oc1ccc[c]n1 | 438
C-O: COc1ccc[c]n1 + [OH] (hydroxyl radical) | 480
C-H: [CH2]Oc1cccc(O)n1 + [H] (hydrogen atom) | 412
C-H: COc1[c]ccc(O)n1 + [H] (hydrogen atom) | 487
C-H: COc1c[c]cc(O)n1 + [H] (hydrogen atom) | 472
C-H: COc1cc[c]c(O)n1 + [H] (hydrogen atom) | 487
O-H: COc1cccc([O])n1 + [H] (hydrogen atom) | 383

O=C(NCC(F)(F)F)OCC1CC1:

C-N: O=[C]OCC1CC1 + [NH]CC(F)(F)F | 428
C-N: [NH]C(=O)OCC1CC1 + [CH2]C(F)(F)F | 408
C-C: [CH2]NC(=O)OCC1CC1 + F[C](F)F | 390
C-F: O=C(NC[C](F)F)OCC1CC1 + [F] (fluorine atom) | 535
C-O: O=[C]NCC(F)(F)F + [O]CC1CC1 | 422
C-O: [O]C(=O)NCC(F)(F)F + [CH2]C1CC1 | 372
C-C: [CH2]OC(=O)NCC(F)(F)F + [CH]1CC1 | 417
N-H: O=C([N]CC(F)(F)F)OCC1CC1 + [H] (hydrogen atom) | 459
C-H: O=C(N[CH]C(F)(F)F)OCC1CC1 + [H] (hydrogen atom) | 397
C-H: O=C(NCC(F)(F)F)O[CH]C1CC1 + [H] (hydrogen atom) | 406
C-H: O=C(NCC(F)(F)F)OC[C]1CC1 + [H] (hydrogen atom) | 449
C-H: O=C(NCC(F)(F)F)OCC1[CH]C1 + [H] (hydrogen atom) | 456

CCC(=O)C(=O)CCCO:

C-C: [CH3] (methyl radical) + [CH2]C(=O)C(=O)CCCO | 351
C-C: [CH2]C (ethyl radical) + O=[C]C(=O)CCCO | 353
C-C: CC[C]=O + O=[C]CCCO | 311
C-C: CCC(=O)[C]=O + [CH2]CCO | 357
C-C: [CH2]C(=O)C(=O)CC + [CH2]CO | 352
C-C: [CH2]CC(=O)C(=O)CC + [CH2]O | 366
C-O: [CH2]CCC(=O)C(=O)CC + [OH] (hydroxyl radical) | 399
C-H: [CH2]CC(=O)C(=O)CCCO + [H] (hydrogen atom) | 425
C-H: C[CH]C(=O)C(=O)CCCO + [H] (hydrogen atom) | 378
C-H: CCC(=O)C(=O)[CH]CCO + [H] (hydrogen atom) | 382
C-H: CCC(=O)C(=O)C[CH]CO + [H] (hydrogen atom) | 420
C-H: CCC(=O)C(=O)CC[CH]O + [H] (hydrogen atom) | 392
O-H: CCC(=O)C(=O)CCC[O] + [H] (hydrogen atom) | 441

C=CCNS(=O)(=O)c1cccc(C(=O)OC)c1:

C-C: [CH]=C (vinyl radical) + [CH2]NS(=O)(=O)c1cccc(C(=O)OC)c1 | 400
C-N: [CH2]C=C (allyl radical) + COC(=O)c1cccc(S([NH])(=O)=O)c1 | 313
N-S: C=CC[NH] + COC(=O)c1cccc([S](=O)=O)c1 | 313
C-S: C=CCN[S](=O)=O + COC(=O)c1c[c]ccc1 | 354
C-C: C=CCNS(=O)(=O)c1c[c]ccc1 + CO[C]=O | 449
C-O: C=CCNS(=O)(=O)c1cccc([C]=O)c1 + C[O] (methoxy radical) | 423
C-O: C=CCNS(=O)(=O)c1cccc(C([O])=O)c1 + [CH3] (methyl radical) | 370
C-H: [CH]=CCNS(=O)(=O)c1cccc(C(=O)OC)c1 + [H] (hydrogen atom) | 465
C-H: C=[C]CNS(=O)(=O)c1cccc(C(=O)OC)c1 + [H] (hydrogen atom) | 460
C-H: C=C[CH]NS(=O)(=O)c1cccc(C(=O)OC)c1 + [H] (hydrogen atom) | 337
N-H: C=CC[N]S(=O)(=O)c1cccc(C(=O)OC)c1 + [H] (hydrogen atom) | 425
C-H: C=CCNS(=O)(=O)c1[c]ccc(C(=O)OC)c1 + [H] (hydrogen atom) | 479
C-H: C=CCNS(=O)(=O)c1c[c]cc(C(=O)OC)c1 + [H] (hydrogen atom) | 473
C-H: C=CCNS(=O)(=O)c1cc[c]c(C(=O)OC)c1 + [H] (hydrogen atom) | 477
C-H: [CH2]OC(=O)c1cccc(S(=O)(=O)NCC=C)c1 + [H] (hydrogen atom) | 416
C-H: C=CCNS(=O)(=O)c1[c]c(C(=O)OC)ccc1 + [H] (hydrogen atom) | 480

CC(=O)NCC(=O)c1cccc(C(=O)O)c1:

C-C: [CH3] (methyl radical) + O=[C]NCC(=O)c1cccc(C(=O)O)c1 | 373
C-N: C[C]=O (acetyl radical) + [NH]CC(=O)c1cccc(C(=O)O)c1 | 407
C-N: CC([NH])=O + [CH2]C(=O)c1cccc(C(=O)O)c1 | 382
C-C: [CH2]NC(C)=O + O=[C]c1cccc(C(=O)O)c1 | 333
C-C: CC(=O)NC[C]=O + O=C(O)c1c[c]ccc1 | 421
C-C: CC(=O)NCC(=O)c1c[c]ccc1 + O=[C]O | 445
C-O: CC(=O)NCC(=O)c1cccc([C]=O)c1 + [OH] (hydroxyl radical) | 460
C-H: [CH2]C(=O)NCC(=O)c1cccc(C(=O)O)c1 + [H] (hydrogen atom) | 411
N-H: CC(=O)[N]CC(=O)c1cccc(C(=O)O)c1 + [H] (hydrogen atom) | 464
C-H: CC(=O)N[CH]C(=O)c1cccc(C(=O)O)c1 + [H] (hydrogen atom) | 336
C-H: CC(=O)NCC(=O)c1[c]ccc(C(=O)O)c1 + [H] (hydrogen atom) | 471
C-H: CC(=O)NCC(=O)c1c[c]cc(C(=O)O)c1 + [H] (hydrogen atom) | 474
C-H: CC(=O)NCC(=O)c1cc[c]c(C(=O)O)c1 + [H] (hydrogen atom) | 478
O-H: CC(=O)NCC(=O)c1cccc(C([O])=O)c1 + [H] (hydrogen atom) | 461
C-H: CC(=O)NCC(=O)c1[c]c(C(=O)O)ccc1 + [H] (hydrogen atom) | 474